## Reaction thermochemistry, computed (gas phase, 298.15 K, from a machine-learned potential, ±0.8 kcal/mol)

reaction	type	reaction enthalpy (kcal/mol)
CC(=O)Oc1cc(OC(C)=O)[nH]n1 + chlorine (ClCl) = CC(=O)Oc1n[nH]c(OC(C)=O)c1Cl + hydrogen chloride (Cl)	chlorination of the aromatic ring	-24.3
CC(=O)Oc1cc(OC(C)=O)[nH]n1 + water (O) = acetic acid (CC(=O)O) + CC(=O)Oc1cc(O)[nH]n1	hydrolysis of the C(=O)-O bond	-1.2
CC(=O)Oc1cc(OC(C)=O)[nH]n1 + chlorine (ClCl) = CC(=O)Oc1cc(OC(=O)CCl)[nH]n1 + hydrogen chloride (Cl)	chlorination of a saturated carbon	-21.8
CC(=O)Oc1cc(OC(C)=O)[nH]n1 + methane (C) = ethane (CC) + CC(=O)Oc1cc(OC=O)[nH]n1	exchange of groups with methane	10.9
CC(=O)Oc1cc(S)[nH]n1 + methane (C) = ethane (CC) + O=COc1cc(S)[nH]n1	exchange of groups with methane	10.3
CC(=O)Oc1cc(S)[nH]n1 + water (O) = acetic acid (CC(=O)O) + Oc1cc(S)[nH]n1	hydrolysis of the C(=O)-O bond	-4.1
CC(=O)Oc1cc(S)[nH]n1 + nitric acid (O[N+](=O)[O-]) = CC(=O)Oc1n[nH]c(S)c1[N+](=O)[O-] + water (O)	nitration of the aromatic ring with nitric acid	-27.5
CC(=O)Oc1cc(S)[nH]n1 + chlorine (ClCl) = O=C(CCl)Oc1cc(S)[nH]n1 + hydrogen chloride (Cl)	chlorination of a saturated carbon	-22.6
CC(=O)Oc1cc([N+](=O)[O-])[nH]n1 + methane (C) = ethane (CC) + O=COc1cc([N+](=O)[O-])[nH]n1	exchange of groups with methane	10.7
CC(=O)Oc1cc([N+](=O)[O-])[nH]n1 + chlorine (ClCl) = O=C(CCl)Oc1cc([N+](=O)[O-])[nH]n1 + hydrogen chloride (Cl)	chlorination of a saturated carbon	-22.0
CC(=O)Oc1cc([N+](=O)[O-])[nH]n1 + nitric acid (O[N+](=O)[O-]) = CC(=O)Oc1n[nH]c([N+](=O)[O-])c1[N+](=O)[O-] + water (O)	nitration of the aromatic ring with nitric acid	-16.7
CC(=O)Oc1cc([N+](=O)[O-])[nH]n1 + water (O) = acetic acid (CC(=O)O) + O=[N+]([O-])c1cc(O)n[nH]1	hydrolysis of the C(=O)-O bond	-4.4